## Computed enthalpies of isomers (gas phase, 298.15 K)

### C13H10N6O4S (±0.015 eV)

isomer,enthalpy above the lowest of these (eV)
COC(=O)c1c[nH]c(C(=O)Nc2ocnc2/N=N/c2cncs2)c1,0.000
COC(=O)c1c[nH]c(C(=O)Nc2ocnc2/N=N\c2cncs2)c1,0.604

### C6H14O3S (±0.02 eV)

isomer,enthalpy above the lowest of these (eV)
CC(C)[C@@H](O)CS(C)(=O)=O,0.000
C[C@@H](CO)CCS(C)(=O)=O,0.148
C[C@@H](CCCO)S(C)(=O)=O,0.153
CC(C)CC(O)(O)[S@@](C)=O,0.236
COCC[C@@H](C)S(C)(=O)=O,0.591

### C13H20O (±0.01 eV)

isomer,enthalpy above the lowest of these (eV)
CC(=O)C[C@@H]1C=CCC[C@@H]1C1CCC1,0.000
CC(=O)C[C@@H]1C=CCC[C@H]1C1CCC1,0.005

### C8H19N3 (±0.009 eV)

isomer,enthalpy above the lowest of these (eV)
CC(C)[C@@H]1C[C@H](NN)CCN1,0.000
CC(C)[C@@H]1C[C@@H](NN)CCN1,0.105

### C12H14O (±0.01 eV)

isomer,enthalpy above the lowest of these (eV)
C=CCO/C=C\c1ccc(C)cc1,0.000
C=CCO/C=C/c1ccc(C)cc1,0.009

### C11H20O4 (±0.03 eV)

isomer,enthalpy above the lowest of these (eV)
C[C@@H](CCC(=O)O)OC(=O)CC(C)(C)C,0.000
CC(=O)OC[C@@H](C)OC(=O)CC(C)(C)C,0.324
COC(=O)C[C@@H](C)OC(=O)CC(C)(C)C,0.454
COC(=O)CC[C@@H](CC(C)C)OC(C)=O,0.572
COC(=O)[C@@H]1CC[C@](OC)(C(C)C)CO1,1.977

### C10H14O2 (±0.01 eV)

isomer,enthalpy above the lowest of these (eV)
C#C/C(O)=C/C(=O)CC(C)(C)C,0.000
C#C/C(O)=C\C(=O)CC(C)(C)C,0.444

### C16H18N2O2S2 (±0.014 eV)

isomer,enthalpy above the lowest of these (eV)
Cc1cc(S(=O)(=O)[C@@]23CC[C@@H]2CS[C@@H]3C)cc2nccnc12,0.000
Cc1cc(S(=O)(=O)[C@@]23CC[C@@H]2CS[C@H]3C)cc2nccnc12,0.112
Cc1cc(S(=O)(=O)[C@@]23CC[C@H]2CS[C@@H]3C)cc2nccnc12,0.970
Cc1cc(S(=O)(=O)[C@@]23CC[C@H]2CS[C@H]3C)cc2nccnc12,1.171